**Electron affinities of radicals (computed, gas phase, 298.15 K, ±0.5 kcal/mol)**

radical               anion                  electron affinity (kcal/mol)
C=C(C)C1=C[C](C#N)C1  C=C(C)C1=C[C-](C#N)C1  36.8